# Vibrations, calculated (isolated molecules, harmonic)

## C=C[C@H]1CCS[C@H](NC[C@H]2CNC[C@@H]3NCC[C@H]3C2)C1, C16H29N3S

Harmonic vibrations (cm^-1): 8, 12, 22, 45, 58, 84, 100, 121, 153, 164, 195, 207, 233, 253, 272, 278, 308, 326, 332, 353, 384, 405, 438, 450, 472, 486, 506, 539, 585, 607, 634, 654, 659, 689, 741, 762, 804, 808, 818, 833, 842, 877, 884, 902, 923, 931, 935, 949, 954, 968, 998, 1007, 1015, 1026, 1028, 1042, 1054, 1070, 1080, 1090, 1103, 1108, 1129, 1139, 1146, 1154, 1167, 1184, 1190, 1196, 1204, 1216, 1220, 1244, 1254, 1273, 1276, 1283, 1291, 1302, 1308, 1313, 1317, 1328, 1336, 1338, 1342, 1348, 1351, 1357, 1375, 1385, 1387, 1396, 1404, 1412, 1418, 1431, 1453, 1458, 1467, 1480, 1481, 1481, 1486, 1495, 1501, 1502, 1506, 1520, 1539, 1690, 2932, 2936, 2954, 2966, 2975, 2996, 3010, 3017, 3020, 3022, 3027, 3038, 3044, 3055, 3058, 3065, 3066, 3069, 3071, 3074, 3085, 3106, 3114, 3131, 3155, 3240, 3501, 3551, 3564
Zero-point energy: 278.6 kcal/mol
Entropy at 298.15 K (vibrations below 60 cm^-1 counted as 60): 605.7 J/(mol K)
Rotational constants (GHz): 0.468, 0.154, 0.149

## C=C[C@H]1CCS[C@H](NC[C@@H]2CNC[C@H]3NCC[C@@H]3C2)C1, C16H29N3S

Harmonic vibrations (cm^-1): 16, 26, 47, 64, 78, 103, 116, 123, 147, 164, 185, 200, 217, 234, 252, 287, 310, 340, 351, 358, 385, 395, 417, 430, 460, 484, 501, 517, 579, 601, 607, 654, 657, 700, 708, 727, 789, 805, 819, 840, 870, 879, 883, 894, 922, 935, 940, 956, 960, 973, 982, 1014, 1025, 1037, 1040, 1046, 1064, 1073, 1080, 1085, 1093, 1107, 1134, 1140, 1144, 1163, 1172, 1174, 1180, 1184, 1194, 1212, 1226, 1239, 1247, 1261, 1269, 1287, 1294, 1309, 1315, 1316, 1324, 1326, 1336, 1345, 1349, 1350, 1359, 1373, 1376, 1384, 1387, 1396, 1401, 1409, 1418, 1420, 1451, 1455, 1471, 1480, 1490, 1494, 1497, 1499, 1502, 1509, 1512, 1514, 1526, 1689, 2914, 2963, 2965, 2987, 3002, 3005, 3015, 3017, 3026, 3030, 3032, 3045, 3052, 3053, 3061, 3065, 3067, 3079, 3082, 3088, 3094, 3109, 3113, 3128, 3151, 3237, 3511, 3523, 3544
Zero-point energy: 278.8 kcal/mol
Entropy at 298.15 K (vibrations below 60 cm^-1 counted as 60): 604.0 J/(mol K)
Rotational constants (GHz): 0.700, 0.115, 0.111

## C=C[C@H]1CCSC[C@]1(C(=O)Oc1ncnnc1Cl)[C@](C)(CF)CCl, C15H18Cl2FN3O2S

Harmonic vibrations (cm^-1): 35, 40, 49, 81, 86, 95, 109, 112, 116, 124, 138, 156, 168, 188, 222, 231, 248, 261, 279, 288, 296, 316, 323, 330, 339, 350, 365, 385, 398, 431, 444, 464, 503, 518, 546, 573, 593, 609, 635, 678, 703, 712, 738, 767, 776, 793, 820, 844, 856, 879, 903, 912, 942, 944, 961, 969, 985, 992, 1001, 1036, 1051, 1058, 1064, 1070, 1090, 1101, 1134, 1143, 1148, 1168, 1182, 1186, 1203, 1228, 1247, 1264, 1286, 1293, 1305, 1314, 1325, 1328, 1334, 1338, 1343, 1371, 1389, 1412, 1433, 1436, 1461, 1470, 1476, 1486, 1492, 1505, 1519, 1528, 1543, 1588, 1680, 1813, 3034, 3036, 3040, 3050, 3063, 3083, 3091, 3097, 3109, 3124, 3132, 3144, 3156, 3162, 3178, 3183, 3219, 3229
Zero-point energy: 202.4 kcal/mol
Entropy at 298.15 K (vibrations below 60 cm^-1 counted as 60): 662.4 J/(mol K)
Rotational constants (GHz): 0.290, 0.174, 0.138